Calculated positions (Å), relaxed molecules. Atoms in the order of the SMILES, hydrogens last

O=C(C[C@H]1CO1)O/N=C\c1cccs1

atom x y z
O1 2.291 0.804 1.463
C2 1.422 0.139 0.990
C3 1.182 -1.327 1.237
C4 2.235 -1.907 2.134
C5 2.026 -1.999 3.573
O6 1.896 -3.156 2.736
O7 0.467 0.594 0.117
N8 0.586 1.975 -0.154
C9 -0.287 2.309 -1.032
C10 -1.288 1.534 -1.734
C11 -2.140 2.084 -2.667
C12 -3.031 1.143 -3.228
C13 -2.843 -0.110 -2.709
S14 -1.593 -0.152 -1.550
H15 0.195 -1.455 1.684
H16 1.161 -1.844 0.276
H17 3.253 -1.847 1.771
H18 1.097 -1.637 3.994
H19 2.880 -2.008 4.236
H20 -0.249 3.365 -1.278
H21 -2.111 3.131 -2.931
H22 -3.772 1.377 -3.975
H23 -3.378 -1.011 -2.954

N8=C9 Z: O7 and C10 on the same side

C=C[C@H](N/C=C/C)c1ccc(N)cc1

atom x y z
C1 2.220 2.565 -0.372
C2 0.900 2.724 -0.298
C3 -0.117 1.613 -0.215
N4 -0.921 1.857 0.966
C5 -2.054 1.090 1.221
C6 -2.644 0.224 0.391
C7 -3.924 -0.476 0.731
C8 0.506 0.234 -0.303
C9 0.881 -0.483 0.830
C10 1.492 -1.725 0.725
C11 1.748 -2.286 -0.526
N12 2.304 -3.565 -0.634
C13 1.369 -1.577 -1.667
C14 0.756 -0.337 -1.548
H15 2.671 1.583 -0.396
H16 2.877 3.422 -0.417
H17 0.475 3.722 -0.273
H18 -0.791 1.722 -1.073
H19 -0.387 2.099 1.784
H20 -2.495 1.289 2.192
H21 -2.193 -0.002 -0.567
H22 -4.259 -0.211 1.733
H23 -4.723 -0.213 0.035
H24 -3.807 -1.559 0.689
H25 0.681 -0.074 1.811
H26 1.763 -2.270 1.620
H27 2.869 -3.834 0.154
H28 2.789 -3.730 -1.500
H29 1.546 -2.003 -2.645
H30 0.470 0.199 -2.445

C3 [C@H]: H18, N4, C8 anticlockwise seen from C2
C5=C6 E: N4 and C7 on opposite sides

N#C[C@H](CC(N)=O)B(O)O

atom x y z
N1 -0.630 2.906 1.639
C2 -0.583 1.827 1.221
C3 -0.583 0.505 0.606
C4 0.820 0.208 0.039
C5 1.073 -1.273 -0.158
N6 2.373 -1.625 -0.222
O7 0.178 -2.099 -0.260
B8 -1.778 0.415 -0.484
O9 -2.600 1.467 -0.724
O10 -1.975 -0.715 -1.184
H11 -0.797 -0.225 1.392
H12 0.957 0.700 -0.927
H13 1.585 0.608 0.706
H14 2.601 -2.586 -0.402
H15 3.109 -0.954 -0.122
H16 -2.408 2.244 -0.195
H17 -1.342 -1.403 -0.924

C3 [C@H]: H11, C4, B8 anticlockwise seen from C2